**Enthalpies of isomers (calculated, gas phase, 298.15 K)**

C4H6FNO (±0.3 kcal/mol)

isomer: relative enthalpy (kcal/mol)
N[C@H](C=O)/C=C\F: 5.7
N/C=C\[C@H](F)C=O: 0.0

C11H12N2O (±0.6 kcal/mol)

N#CC[C@H](CC=O)c1ccc(N)cc1: 11.9
CN(CC#N)C(=O)Cc1ccccc1: 10.2
CC(=O)N[C@H](C#N)Cc1ccccc1: 0.0

C8H11F5 (±0.2 kcal/mol)

FC(F)[C@@H]1CC[C@H](C(F)(F)F)CC1: 1.7
FC(F)[C@@H]1CC[C@@H](C(F)(F)F)CC1: 0.0

C11H14O (±0.2 kcal/mol)

CC/C=C\c1cccc(OC)c1: 1.9
CC/C=C/c1cccc(OC)c1: 0.0

C11H13NO2 (±0.2 kcal/mol)

O=C1N[C@H](Cc2ccccc2)[C@@H]1CO: 1.1
O=C1N[C@H](Cc2ccccc2)[C@H]1CO: 0.0

C8H7F3N2O4S (±0.8 kcal/mol)

O=[N+]([O-])c1cccc(S(=O)(=O)NCC(F)(F)F)c1: 77.2
O=[N+]([O-])CNS(=O)(=O)c1cccc(C(F)(F)F)c1: 75.9
NS(=O)(=O)c1cc(/C=N/O)cc(OC(F)(F)F)c1: 49.6
NC(=O)c1cc(OC(F)(F)F)cc(S(N)(=O)=O)c1: 0.0

C14H18O (±0.2 kcal/mol)

C=CC[C@H]1CC[C@H]1c1ccc(OC)cc1: 1.4
C=CC[C@H]1CC[C@@H]1c1ccc(OC)cc1: 0.0

C6H5NO2 (±0.4 kcal/mol)

C#CCC1=C[C@H]1[N+](=O)[O-]: 152.4
N#C[C@H]1C=C(C(=O)O)C1: 26.4
O=Cc1cc(O)ccn1: 5.1
O=Cc1cc[nH]c(=O)c1: 0.6
O=Cc1cnccc1O: 0.0